**Calculated bond strengths (isolated molecules, 298.15 K, ±2 kJ/mol)**

NCC1COC1=O:

bond: radicals formed | bond dissociation enthalpy (kJ/mol)
C-N: amino radical, [NH2] + [CH2]C1COC1=O | 362.9
C-C: [CH2]N + O=C1[CH]CO1 | 350.9
N-H: [NH]CC1COC1=O + hydrogen atom, [H] | 423.0
C-H: N[CH]C1COC1=O + hydrogen atom, [H] | 383.3
C-H: NC[C]1COC1=O + hydrogen atom, [H] | 411.5
C-H: NCC1[CH]OC1=O + hydrogen atom, [H] | 425.9

c1ccc(Cn2cccc2)cc1:

C-C: phenyl radical, [c]1ccccc1 + [CH2]n1cccc1 | 401.3
C-N: benzyl radical, [CH2]c1ccccc1 + C1=C[N]C=C1 | 285.0
C-H: [c]1ccc(Cn2cccc2)cc1 + hydrogen atom, [H] | 472.7
C-H: [c]1cccc(Cn2cccc2)c1 + hydrogen atom, [H] | 471.1
C-H: [c]1ccccc1Cn1cccc1 + hydrogen atom, [H] | 476.4
C-H: [CH](c1ccccc1)n1cccc1 + hydrogen atom, [H] | 357.7
C-H: [c]1cccn1Cc1ccccc1 + hydrogen atom, [H] | 501.8
C-H: [c]1ccn(Cc2ccccc2)c1 + hydrogen atom, [H] | 498.8

Cc1cc(F)cc(C(C)C)c1:

C-C: methyl radical, [CH3] + CC(C)c1c[c]cc(F)c1 | 432.7
C-F: Cc1c[c]cc(C(C)C)c1 + fluorine atom, [F] | 529.8
C-C: Cc1c[c]cc(F)c1 + isopropyl radical, C[CH]C | 422.9
C-C: C[CH]c1cc(C)cc(F)c1 + methyl radical, [CH3] | 319.5
C-H: [CH2]c1cc(F)cc(C(C)C)c1 + hydrogen atom, [H] | 374.9
C-H: Cc1[c]c(F)cc(C(C)C)c1 + hydrogen atom, [H] | 482.5
C-H: Cc1cc(F)[c]c(C(C)C)c1 + hydrogen atom, [H] | 480.6
C-H: C[C](C)c1cc(C)cc(F)c1 + hydrogen atom, [H] | 362.4
C-H: [CH2]C(C)c1cc(C)cc(F)c1 + hydrogen atom, [H] | 425.1
C-H: Cc1[c]c(C(C)C)cc(F)c1 + hydrogen atom, [H] | 472.5

CSc1cc(C(C)(C)C)[nH]n1:

C-S: methyl radical, [CH3] + CC(C)(C)c1cc([S])n[nH]1 | 283.7
C-S: C[S] + CC(C)(C)c1c[c]n[nH]1 | 382.2
C-C: CSc1c[c][nH]n1 + tert-butyl radical, C[C](C)C | 449.9
C-C: CSc1cc([C](C)C)[nH]n1 + methyl radical, [CH3] | 318.2
C-H: [CH2]Sc1cc(C(C)(C)C)[nH]n1 + hydrogen atom, [H] | 396.3
C-H: CSc1[c]c(C(C)(C)C)[nH]n1 + hydrogen atom, [H] | 504.9
C-H: [CH2]C(C)(C)c1cc(SC)n[nH]1 + hydrogen atom, [H] | 426.8
N-H: CSC1=N[N]C(C(C)(C)C)=C1 + hydrogen atom, [H] | 396.0